Reaction thermochemistry, calculated (gas phase, 298.15 K, from a machine-learned potential, ±0.7 kcal/mol)

reaction	reaction enthalpy (kcal/mol)	ΔG (kcal/mol)
C#CC1CCN(N(C)C)C(=O)C1 + ClCl (chlorine) = C#CC1CCN(N(C)C)C(=O)C1Cl + Cl (hydrogen chloride)	-25.9	-25.1
C#CC1CCN(N(C)C)C(=O)C1 + ClCl (chlorine) = C#CC1CC(=O)N(N(C)C)CC1Cl + Cl (hydrogen chloride)	-29.0	-28.2
CC(=O)CNCC(C)(C)C + ClCl (chlorine) = CC(=O)CNCC(C)(C)CCl + Cl (hydrogen chloride)	-29.2	-28.3
CC(=O)CNCC(C)(C)C + C (methane) = CC (ethane) + CC(C)(C)CNCC=O	10.4	9.9
CC(=O)N1CCC(C=O)C1 + ClCl (chlorine) = CC(=O)N1CC(Cl)C(C=O)C1 + Cl (hydrogen chloride)	-29.3	-28.5
CC(=O)N1CCC(C=O)C1 + NO (hydroxylamine) = CC(=O)N1CCC(C=NO)C1 + O (water)	-12.8	-11.5
CS(=O)(=O)N1CC(S)CC1=O + ClCl (chlorine) = CS(=O)(=O)N1C(=O)CC(S)C1Cl + Cl (hydrogen chloride)	-29.7	-28.9
CS(=O)(=O)N1CC(S)CC1=O + ClCl (chlorine) = CS(=O)(=O)N1CC(S)C(Cl)C1=O + Cl (hydrogen chloride)	-25.8	-25.0
C[Si](C)(C)C(CC(F)F)C(=O)O + ClCl (chlorine) = C[Si](C)(C)C(CC(F)(F)Cl)C(=O)O + Cl (hydrogen chloride)	-30.9	-29.6
C[Si](C)(C)C(CC(F)F)C(=O)O + CN (methylamine) = CNC(=O)C(CC(F)F)[Si](C)(C)C + O (water)	-7.4	-6.5
C#Cc1ccc(SC)[nH]1 + O[N+](=O)[O-] (nitric acid) = C#Cc1cc([N+](=O)[O-])c(SC)[nH]1 + O (water)	-30.2	-28.6
C#Cc1ccc(SC)[nH]1 + ClCl (chlorine) = C#Cc1[nH]c(SC)cc1Cl + Cl (hydrogen chloride)	-27.0	-26.7
O=C(C[SiH3])SCF + C (methane) = CC[SiH3] + O=CSCF	12.8	10.9
O=C(C[SiH3])SCF + C (methane) = CC(=O)SCF + C[SiH3]	1.8	0.1
CC(CCN(C)C)C(F)(F)F + ClCl (chlorine) = CC(CC(Cl)N(C)C)C(F)(F)F + Cl (hydrogen chloride)	-35.6	-35.0
CC(CCN(C)C)C(F)(F)F + ClCl (chlorine) = CC(C(Cl)CN(C)C)C(F)(F)F + Cl (hydrogen chloride)	-26.0	-25.2
OC1CN=NN1 + ClCl (chlorine) = OC1NN=NC1Cl + Cl (hydrogen chloride)	-26.0	-25.8
OC1CN=NN1 + ClCl (chlorine) = OC1(Cl)CN=NN1 + Cl (hydrogen chloride)	-29.4	-29.1
CSC(=S)Cc1ccccc1 + ClCl (chlorine) = CSC(=S)Cc1ccc(Cl)cc1 + Cl (hydrogen chloride)	-29.4	-28.8
CSC(=S)Cc1ccccc1 + O[N+](=O)[O-] (nitric acid) = CSC(=S)Cc1ccccc1[N+](=O)[O-] + O (water)	-28.1	-26.1
N#Cc1ccc(COC(=N)CO)cc1 + C (methane) = CCO (ethanol) + N#Cc1ccc(COC=N)cc1	7.9	5.5
N#Cc1ccc(COC(=N)CO)cc1 + ClCl (chlorine) = N#Cc1ccc(COC(=N)C(O)Cl)cc1 + Cl (hydrogen chloride)	-29.7	-28.7